Conformers (calculated, isolated molecules, atoms numbered as in the SMILES, hydrogens last, ±0.1 kcal/mol)

C[C@@]12CNC[C@H]1C[C@@H](B(O)O)C[C@@H]2CCCc1nnn[nH]1:

conformer	shape	ΔE (kcal/mol)
1	C7-C8-B9-O10 176°; C8-B9-O10-H34 -1°; C8-B9-O11-H35 -179°; C12-C13-C14-C15 33°; C13-C14-C15-C16 59°; C1 on C2 axial; C3 on C2 equatorial; C5 on C6 equatorial; B9 on C8 equatorial; C14 on C13 axial; hydrogen bond O10-H···N18 2.08 Å	0.00
2	C7-C8-B9-O10 -171°; C8-B9-O10-H34 4°; C8-B9-O11-H35 -1°; C12-C13-C14-C15 93°; C13-C14-C15-C16 -70°; C1 on C2 axial; C3 on C2 equatorial; C5 on C6 equatorial; B9 on C8 equatorial; C14 on C13 axial; hydrogen bond O10-H···N18 2.04 Å	1.20
3	C7-C8-B9-O10 147°; C8-B9-O10-H34 -1°; C8-B9-O11-H35 -178°; C12-C13-C14-C15 141°; C13-C14-C15-C16 -179°; C1 on C2 axial; C3 on C2 equatorial; C5 on C6 equatorial; B9 on C8 equatorial; C14 on C13 axial	2.88
4	C7-C8-B9-O10 9°; C8-B9-O10-H34 180°; C8-B9-O11-H35 -179°; C12-C13-C14-C15 52°; C13-C14-C15-C16 56°; C1 on C2 axial; C3 on C2 equatorial; C5 on C6 equatorial; B9 on C8 equatorial; C14 on C13 axial	5.26

C[C@@]12CNCC[C@]1(CSc1cccc3ccccc13)C2:

conformer	shape	ΔE (kcal/mol)
1	C6-C7-C8-S9 57°; C7-C8-S9-C10 71°; C8-S9-C10-C11 -105°	0.00
2	C6-C7-C8-S9 58°; C7-C8-S9-C10 75°; C8-S9-C10-C11 78°	0.90
3	C6-C7-C8-S9 -57°; C7-C8-S9-C10 -64°; C8-S9-C10-C11 108°	1.20
4	C6-C7-C8-S9 -59°; C7-C8-S9-C10 -67°; C8-S9-C10-C11 -74°	1.67
5	C6-C7-C8-S9 81°; C7-C8-S9-C10 -75°; C8-S9-C10-C11 113°	1.87

C[C@@]12CNCC[C@@H]1CSC2:

conformer	shape	ΔE (kcal/mol)
1	C1 on C2 equatorial; C10 on C2 axial; C8 on C7 equatorial	0.00
2	C1 on C2 equatorial; C10 on C2 axial; C8 on C7 equatorial	0.78
3	differs in other angles	5.66
4	differs in other angles	6.62

C[C@@]12CNCC[C@H]1CSC2:

conformer	shape	ΔE (kcal/mol)
1	C1 on C2 axial; C10 on C2 equatorial; C8 on C7 equatorial	0.00
2	C1 on C2 axial; C10 on C2 equatorial; C8 on C7 equatorial	0.41
3	differs in other angles	6.46
4	differs in other angles	6.62

C[C@@]12CNCN[C@@H]1O[C@]2(B(O)O)C(F)F:

conformer	shape	ΔE (kcal/mol)
1	O8-C9-B10-O11 176°; C9-B10-O11-H26 177°; C9-B10-O12-H27 -5°; O8-C9-C13-F14 -36°; hydrogen bond O12-H···O8 2.17 Å	0.00
2	O8-C9-B10-O11 -179°; C9-B10-O11-H26 6°; C9-B10-O12-H27 -8°; O8-C9-C13-F14 -163°; hydrogen bond O12-H···O8 2.18 Å	0.08
3	O8-C9-B10-O11 0°; C9-B10-O11-H26 -2°; C9-B10-O12-H27 179°; O8-C9-C13-F14 70°; hydrogen bond O11-H···O8 2.18 Å	1.22
4	O8-C9-B10-O11 177°; C9-B10-O11-H26 178°; C9-B10-O12-H27 -5°; O8-C9-C13-F14 -37°; hydrogen bond O12-H···O8 2.16 Å	1.23
5	O8-C9-B10-O11 10°; C9-B10-O11-H26 179°; C9-B10-O12-H27 180°; O8-C9-C13-F14 86°	4.94

C[C@@]12CNN[C@H]1C[C@H](CCCC1CCC1)N2:

conformer	shape	ΔE (kcal/mol)
1	C7-C8-C9-C10 -178°; C8-C9-C10-C11 -178°; C9-C10-C11-C12 -180°; C10-C11-C12-C13 -172°	0.00
2	C7-C8-C9-C10 -176°; C8-C9-C10-C11 -62°; C9-C10-C11-C12 -174°; C10-C11-C12-C13 69°	0.46
3	C7-C8-C9-C10 -58°; C8-C9-C10-C11 -180°; C9-C10-C11-C12 179°; C10-C11-C12-C13 -75°	0.51
4	C7-C8-C9-C10 70°; C8-C9-C10-C11 -180°; C9-C10-C11-C12 179°; C10-C11-C12-C13 66°	0.75
5	C7-C8-C9-C10 71°; C8-C9-C10-C11 176°; C9-C10-C11-C12 64°; C10-C11-C12-C13 63°	1.03